## Bonds broken and formed, calculated (gas phase, 298.15 K, bond dissociation enthalpies in kcal/mol, machine-learned potential, ±0.6 kcal/mol)

CSc1cccc(C(=O)OCCO)c1 + hydrogen ([H][H]) -> ethylene glycol (OCCO) + CSc1cccc(C=O)c1; broken O-C in CSc1cccc(C(=O)OCCO)c1 100.1, H-H in hydrogen ([H][H]) 104.1; formed O-H in ethylene glycol (OCCO) 105.5, C-H in CSc1cccc(C=O)c1 91.1; ΔH 204.2 - 196.6 = 7.6 kcal/mol

O=Cc1cccc(C(=O)CCO)c1 + chloromethane (CCl) -> CCC(=O)c1cccc(C=O)c1 + OCCl; broken C-C in O=Cc1cccc(C(=O)CCO)c1 83.3, C-Cl in chloromethane (CCl) 83.6; formed C-C in CCC(=O)c1cccc(C=O)c1 84.7, C-Cl in OCCl 83.2; ΔH 166.9 - 167.9 = -1.0 kcal/mol